Electron affinities of radicals (calculated, isolated molecules, 298.15 K, machine-learned potential, ±0.6 kcal/mol)

{"radical": "O=C(OC1CCC2[N]CCC2OC1)c1ccccc1", "anion": "O=C(OC1CCC2[N-]CCC2OC1)c1ccccc1", "electron_affinity_kcal_per_mol": 24.3}
{"radical": "N#CC1=Cc2cccc(C=O)c2[N]1", "anion": "N#Cc1cc2cccc(C=O)c2[n-]1", "electron_affinity_kcal_per_mol": 83.3}
{"radical": "CC(=N[O])C1CCSC1", "anion": "CC(=N[O-])C1CCSC1", "electron_affinity_kcal_per_mol": 39.6}
{"radical": "[C]#CCOC(=O)C(N)[N+](=O)[O-]", "anion": "[C-]#CCOC(=O)C(N)[N+](=O)[O-]", "electron_affinity_kcal_per_mol": 82.5}
{"radical": "FC(F)(F)CNC[S]", "anion": "FC(F)(F)CNC[S-]", "electron_affinity_kcal_per_mol": 58.1}
{"radical": "CC(C)C(=CC(F)(F)F)c1snnc1C([O])=O", "anion": "CC(C)C(=CC(F)(F)F)c1snnc1C(=O)[O-]", "electron_affinity_kcal_per_mol": 97.5}
{"radical": "[CH2]C(=O)c1nc2ccc(C(F)(F)F)cc2[nH]1", "anion": "[CH2-]C(=O)c1nc2ccc(C(F)(F)F)cc2[nH]1", "electron_affinity_kcal_per_mol": 63.0}
{"radical": "CC(=O)C1=Nc2ccc(C(F)(F)F)cc2[N]1", "anion": "CC(=O)c1nc2ccc(C(F)(F)F)cc2[n-]1", "electron_affinity_kcal_per_mol": 92.5}